## Reaction enthalpies from bond strengths (calculated, isolated molecules, 298.15 K, bond dissociation enthalpies in kcal/mol, from a machine-learned potential, ±0.5 kcal/mol)

C=CCC(N)Cc1ccccc1 + methane (C) → C=CCC(N)CC + benzene (c1ccccc1): ΔH 6.5 kcal/mol
  broken: C-C in C=CCC(N)Cc1ccccc1 105.3, C-H in methane (C) 104.7
  formed: C-C in C=CCC(N)CC 90.9, C-H in benzene (c1ccccc1) 112.6

C#CC(O)CC(C)=O + methane (C) → C#CC(C)CC(C)=O + water (O): ΔH -8.8 kcal/mol
  broken: C-O in C#CC(O)CC(C)=O 84.0, C-H in methane (C) 104.7
  formed: C-C in C#CC(C)CC(C)=O 78.9, O-H in water (O) 118.6

C#CCCCS + chlorine (ClCl) → C#CC(Cl)CCS + hydrogen chloride (Cl): ΔH -26.9 kcal/mol
  broken: C-H in C#CCCCS 89.7, Cl-Cl in chlorine (ClCl) 57.8
  formed: C-Cl in C#CC(Cl)CCS 71.4, H-Cl in hydrogen chloride (Cl) 103.0